Enthalpies of isomers of C9H9N5O (computed, gas phase, 298.15 K, ±1 kJ/mol)

isomer: relative enthalpy (kJ/mol)
O/N=C/N1CCc2c1ccc1n[nH]nc21: 0
O/N=C\N1CCc2c1ccc1n[nH]nc21: 7